## Calculated proton affinities (isolated molecules, 298.15 K, ±1.8 kJ/mol)

### CC=C=CC1CO1

ion formed	atom	proton affinity (kJ/mol)
CC=C=CC1C[OH+]1	O	817

### CC=C=CCC#N

ion formed	atom	proton affinity (kJ/mol)
CC=C=CCC#[NH+]	N	804

### CC=C=CCC(=O)O

ion formed	atom	proton affinity (kJ/mol)
CC=C=CCC(O)=[OH+]	O	837

### CC=C=CCCO

ion formed	atom	proton affinity (kJ/mol)
CC=C=CCC[OH2+]	O	822

### CC=C=CCN

ion formed	atom	proton affinity (kJ/mol)
CC=C=CC[NH3+]	N	923

### CC=C=CCO

ion formed	atom	proton affinity (kJ/mol)
CC=C=CC[OH2+]	O	800